Interaction energies, calculated (gas phase, molecules kept rigid in the shapes that they have in contact, zero with the same shapes far apart, from a machine-learned potential, ±0.4 kJ/mol)

**CC(=O)[N+](=O)[O-] and FC(F)F, C···F**

| distance (Å) | interaction energy (kJ/mol) |
| --- | --- |
| 2.50 | -9 |
| 2.70 | -18 |
| 2.90 | -20 |
| 3.10 | -19 |
| 3.30 | -17 |
| 3.60 | -13 |
| 3.90 | -10 |
| 4.40 | -6 |
| 4.90 | -4 |
| 5.90 | -2 |
| 6.90 | -1 |
| 8.90 | -1 |

**CC(=O)CO and Cl, O···Cl**

| distance (Å) | interaction energy (kJ/mol) |
| --- | --- |
| 2.68 | -14 |
| 2.88 | -32 |
| 3.08 | -36 |
| 3.28 | -33 |
| 3.48 | -29 |
| 3.78 | -21 |
| 4.08 | -15 |
| 4.58 | -7 |
| 5.08 | -3 |
| 6.08 | 0 |
| 7.08 | 0 |
| 9.08 | 0 |

**CS[C@@H]1O[C@@H]1C and O=c1cccc[nH]1, O···H**

| distance (Å) | interaction energy (kJ/mol) |
| --- | --- |
| 1.52 | -21 |
| 1.72 | -39 |
| 1.92 | -43 |
| 2.12 | -41 |
| 2.32 | -36 |
| 2.62 | -28 |
| 2.92 | -22 |
| 3.42 | -14 |
| 3.92 | -9 |
| 4.92 | -4 |
| 5.92 | -2 |
| 7.92 | -1 |

**CNC(=O)O and CC#N, H···N**

| distance (Å) | interaction energy (kJ/mol) |
| --- | --- |
| 1.57 | -14 |
| 1.77 | -35 |
| 1.97 | -39 |
| 2.17 | -37 |
| 2.37 | -32 |
| 2.67 | -25 |
| 2.97 | -19 |
| 3.47 | -12 |
| 3.97 | -8 |
| 4.97 | -4 |
| 5.97 | -2 |
| 7.97 | -1 |

**[O-][N+]#CC1CC1 and CCO, O···H**

| distance (Å) | interaction energy (kJ/mol) |
| --- | --- |
| 1.63 | -9 |
| 1.83 | -23 |
| 2.03 | -27 |
| 2.23 | -25 |
| 2.43 | -22 |
| 2.73 | -17 |
| 3.03 | -12 |
| 3.53 | -7 |
| 4.03 | -5 |
| 5.03 | -2 |
| 6.03 | -1 |
| 8.03 | 0 |

**BrN1CCCO1 and c1ccoc1, O···C**

| distance (Å) | interaction energy (kJ/mol) |
| --- | --- |
| 2.83 | -8 |
| 3.03 | -16 |
| 3.23 | -18 |
| 3.43 | -17 |
| 3.63 | -15 |
| 3.93 | -12 |
| 4.23 | -9 |
| 4.73 | -5 |
| 5.23 | -4 |
| 6.23 | -2 |
| 7.23 | -1 |
| 9.23 | 0 |